## Isomers (computed, gas phase, 298.15 K, machine-learned potential, ±1.6 kJ/mol)

### C3H6N2O3S

isomer	ΔH relative to the lowest isomer listed (kJ/mol)
CSNC(=O)NC(=O)O	0.0
NC(=O)N[C@H](S)C(=O)O	7.4
C[S@](=O)NC(=O)NC=O	113.2
O=C(O)CNC(=S)NO	202.5
CC(=O)ONC(=O)NS	226.0
O=C(C[N+](=O)[O-])NCS	358.7

### C19H31N3OS

isomer	ΔH relative to the lowest isomer listed (kJ/mol)
CCO[C@H](c1nccs1)[C@H]1C[C@H](NC2CCNCC2)[C@@H]2CCC[C@H]12	0.0
CCO[C@H](c1nccs1)[C@H]1C[C@H](NC2CCNCC2)[C@@H]2CCC[C@@H]12	39.5
CCO[C@H](c1nccs1)[C@H]1C[C@@H](NC2CCNCC2)[C@@H]2CCC[C@@H]12	40.3
CCO[C@H](c1nccs1)[C@@H]1C[C@H](NC2CCNCC2)[C@H]2CCC[C@@H]21	46.2